## Calculated electron affinities of radicals (gas phase, 298.15 K, ±0.03 eV)

{"radical": "C=Cc1cc(N[NH])cc(CCCO)n1", "anion": "C=Cc1cc(N[NH-])cc(CCCO)n1", "electron_affinity_ev": 1.374}
{"radical": "C=Cc1cc(N(C)C2([NH])CC2)ccn1", "anion": "C=Cc1cc(N(C)C2([NH-])CC2)ccn1", "electron_affinity_ev": 1.522}
{"radical": "[CH2]C(=O)Nc1cc(S)cc(C=C)c1C", "anion": "C=Cc1cc(S)cc(NC([CH2-])=O)c1C", "electron_affinity_ev": 2.102}
{"radical": "C=Cc1cc([N]N)cc(CCCO)n1", "anion": "C=Cc1cc([N-]N)cc(CCCO)n1", "electron_affinity_ev": 2.108}
{"radical": "C=Cc1cc(NN)cc(CCC[O])n1", "anion": "C=Cc1cc(NN)cc(CCC[O-])n1", "electron_affinity_ev": 2.392}
{"radical": "C=Cc1cc([S])cc(NC(C)=O)c1C", "anion": "C=Cc1cc([S-])cc(NC(C)=O)c1C", "electron_affinity_ev": 2.611}
{"radical": "C=Cc1cc(S)cc([N]C(C)=O)c1C", "anion": "C=Cc1cc(S)cc([N-]C(C)=O)c1C", "electron_affinity_ev": 2.835}
{"radical": "C=Cc1cc([O])c(C(=O)c2cncs2)c([N+](=O)[O-])n1", "anion": "C=Cc1cc([O-])c(C(=O)c2cncs2)c([N+](=O)[O-])n1", "electron_affinity_ev": 4.205}